# Computed electron affinities of radicals (isolated molecules, 298.15 K, ±0.5 kcal/mol)

radical	anion	electron affinity (kcal/mol)
[NH]CCCCCCCO	[NH-]CCCCCCCO	19.4
C=CC[N]CC=C	C=CC[N-]CC=C	23.9
CN(CN)C(=O)CC[NH]	CN(CN)C(=O)CC[NH-]	33.3
CN(C[NH])C(=O)CCN	CN(C[NH-])C(=O)CCN	36.2
N#C[C]1CCNCS1	N#C[C-]1CCNCS1	39.4
CN(CN)C(=O)[CH]CN	CN(CN)C(=O)[CH-]CN	40.5
NCCCCCCC[O]	NCCCCCCC[O-]	45.0